## Bonds broken and formed (computed, isolated molecules, 298.15 K, bond dissociation enthalpies in kcal/mol, machine-learned potential, ±0.5 kcal/mol)

CN(C)c1cc(CN)on1 + N -> NCN + CN(C)c1ccon1
Broken: C-C in CN(C)c1cc(CN)on1 103.0, N-H in N 107.2
Formed: C-N in NCN 81.9, C-H in CN(C)c1ccon1 117.7
ΔH = 210.2 - 199.6 = 10.6 kcal/mol